Conformers, calculated (isolated molecules, atoms numbered as in the SMILES, hydrogens last, ±0.004 eV)

OB(O)/C=C/OCc1ccc(C(F)(F)F)cc1

| conformer | shape | energy above the lowest (eV) |
| --- | --- | --- |
| 1 | H18-O1-B2-O3 -179°; O1-B2-O3-H19 0°; O1-B2-C4-C5 -179°; C4-C5-O6-C7 2°; C5-O6-C7-C8 -74° | 0.000 |
| 2 | H18-O1-B2-O3 180°; O1-B2-O3-H19 0°; O1-B2-C4-C5 179°; C4-C5-O6-C7 0°; C5-O6-C7-C8 179° | 0.019 |
| 3 | H18-O1-B2-O3 0°; O1-B2-O3-H19 180°; O1-B2-C4-C5 180°; C4-C5-O6-C7 1°; C5-O6-C7-C8 -74° | 0.053 |

OB(O)/C=C\OCc1ccc(C(F)(F)F)cc1

| conformer | shape | energy above the lowest (eV) |
| --- | --- | --- |
| 1 | H18-O1-B2-O3 0°; O1-B2-O3-H19 -179°; O1-B2-C4-C5 -178°; C4-C5-O6-C7 168°; C5-O6-C7-C8 -71° | 0.000 |
| 2 | H18-O1-B2-O3 -179°; O1-B2-O3-H19 -179°; O1-B2-C4-C5 -177°; C4-C5-O6-C7 168°; C5-O6-C7-C8 -72° | 0.102 |
| 3 | H18-O1-B2-O3 179°; O1-B2-O3-H19 -2°; O1-B2-C4-C5 164°; C4-C5-O6-C7 155°; C5-O6-C7-C8 -77° | 0.170 |